Reaction thermochemistry, calculated (isolated molecules, 298.15 K, ±0.8 kcal/mol):

reaction: heat of reaction (kcal/mol)
- O=C(O)N1CCC(C(F)(F)F)C1 + C ⇌ CC1CCN(C(=O)O)C1 + FC(F)F: 7.7
- CC(=O)N(C)c1cc(CC(=O)c2n[nH]nc2C(C)C)n[nH]1 + O[N+](=O)[O-] ⇌ CC(=O)N(C)c1[nH]nc(CC(=O)c2n[nH]nc2C(C)C)c1[N+](=O)[O-] + O: -27.3
- CS(=O)(=O)c1ccc(F)cc1CN + ClCl ⇌ NCc1cc(F)ccc1S(=O)(=O)CCl + Cl: -23.9
- C=CC1CC(CO)C(=O)O1 + C ⇌ C=CC1CC(C)C(=O)O1 + CO: 7.3